Bond strengths (calculated, isolated molecules, 298.15 K, machine-learned potential, ±3 kJ/mol):

CC(C)(C)c1cccc(C(=O)NCC=O)c1:

bond: radicals formed | bond dissociation enthalpy (kJ/mol)
C-H: CC(C)(C)c1c[c]cc(C(=O)NCC=O)c1 + [H] | 471.1
C-H: CC(C)(C)c1[c]ccc(C(=O)NCC=O)c1 + [H] | 466.9
C-H: CC(C)(C)c1cc[c]c(C(=O)NCC=O)c1 + [H] | 466.1
C-H: CC(C)(C)c1[c]c(C(=O)NCC=O)ccc1 + [H] | 459.4
N-H: CC(C)(C)c1cccc(C(=O)[N]CC=O)c1 + [H] | 454.6
C-H: [CH2]C(C)(C)c1cccc(C(=O)NCC=O)c1 + [H] | 429.0
C-C: CC(C)(C)c1c[c]ccc1 + O=[C]NCC=O | 428.6
C-C: C[C](C)C + O=CCNC(=O)c1c[c]ccc1 | 413.8
C-N: CC(C)(C)c1cccc([C]=O)c1 + [NH]CC=O | 407.4
C-H: CC(C)(C)c1cccc(C(=O)NC[C]=O)c1 + [H] | 382.0
C-N: CC(C)(C)c1cccc(C([NH])=O)c1 + [CH2]C=O | 369.5
C-H: CC(C)(C)c1cccc(C(=O)N[CH]C=O)c1 + [H] | 332.2
C-C: [CH2]NC(=O)c1cccc(C(C)(C)C)c1 + [CH]=O | 324.5
C-C: [CH3] + C[C](C)c1cccc(C(=O)NCC=O)c1 | 318.3

CC(C)(C)c1cccc(C(=O)NCCN)c1:

C-H: CC(C)(C)c1c[c]cc(C(=O)NCCN)c1 + [H] | 470.2
C-H: CC(C)(C)c1[c]ccc(C(=O)NCCN)c1 + [H] | 466.2
C-H: CC(C)(C)c1cc[c]c(C(=O)NCCN)c1 + [H] | 466.0
C-H: CC(C)(C)c1[c]c(C(=O)NCCN)ccc1 + [H] | 459.0
N-H: CC(C)(C)c1cccc(C(=O)[N]CCN)c1 + [H] | 448.7
C-H: [CH2]C(C)(C)c1cccc(C(=O)NCCN)c1 + [H] | 428.9
C-C: CC(C)(C)c1c[c]ccc1 + NCCN[C]=O | 423.9
N-H: CC(C)(C)c1cccc(C(=O)NCC[NH])c1 + [H] | 418.4
C-C: C[C](C)C + NCCNC(=O)c1c[c]ccc1 | 412.9
C-N: CC(C)(C)c1cccc([C]=O)c1 + [NH]CCN | 405.7
C-N: CC(C)(C)c1cccc(C([NH])=O)c1 + [CH2]CN | 404.5
C-H: CC(C)(C)c1cccc(C(=O)N[CH]CN)c1 + [H] | 383.7
C-H: CC(C)(C)c1cccc(C(=O)NC[CH]N)c1 + [H] | 382.8
C-N: [CH2]CNC(=O)c1cccc(C(C)(C)C)c1 + [NH2] | 369.7
C-C: [CH2]NC(=O)c1cccc(C(C)(C)C)c1 + [CH2]N | 324.6
C-C: [CH3] + C[C](C)c1cccc(C(=O)NCCN)c1 | 318.4

CC(C)(C)c1cccc(C(=O)NCCl)c1:

C-H: CC(C)(C)c1c[c]cc(C(=O)NCCl)c1 + [H] | 471.5
C-H: CC(C)(C)c1[c]ccc(C(=O)NCCl)c1 + [H] | 466.8
C-H: CC(C)(C)c1cc[c]c(C(=O)NCCl)c1 + [H] | 463.8
C-H: CC(C)(C)c1[c]c(C(=O)NCCl)ccc1 + [H] | 457.0
N-H: CC(C)(C)c1cccc(C(=O)[N]CCl)c1 + [H] | 453.7
C-C: CC(C)(C)c1c[c]ccc1 + O=[C]NCCl | 428.9
C-H: [CH2]C(C)(C)c1cccc(C(=O)NCCl)c1 + [H] | 427.0
C-C: C[C](C)C + O=C(NCCl)c1c[c]ccc1 | 414.9
C-N: CC(C)(C)c1cccc([C]=O)c1 + [NH]CCl | 399.4
C-H: CC(C)(C)c1cccc(C(=O)N[CH]Cl)c1 + [H] | 394.6
C-N: CC(C)(C)c1cccc(C([NH])=O)c1 + [CH2]Cl | 389.2
C-Cl: [CH2]NC(=O)c1cccc(C(C)(C)C)c1 + [Cl] | 324.8
C-C: [CH3] + C[C](C)c1cccc(C(=O)NCCl)c1 | 318.3

CC(C)(C)c1cccc(C(=O)NCF)c1:

C-H: CC(C)(C)c1c[c]cc(C(=O)NCF)c1 + [H] | 471.4
C-H: CC(C)(C)c1[c]ccc(C(=O)NCF)c1 + [H] | 467.1
C-H: CC(C)(C)c1cc[c]c(C(=O)NCF)c1 + [H] | 464.7
C-H: CC(C)(C)c1[c]c(C(=O)NCF)ccc1 + [H] | 458.8
C-F: [CH2]NC(=O)c1cccc(C(C)(C)C)c1 + [F] | 455.0
N-H: CC(C)(C)c1cccc(C(=O)[N]CF)c1 + [H] | 451.7
C-H: [CH2]C(C)(C)c1cccc(C(=O)NCF)c1 + [H] | 429.2
C-C: CC(C)(C)c1c[c]ccc1 + O=[C]NCF | 426.7
C-N: CC(C)(C)c1cccc(C([NH])=O)c1 + [CH2]F | 415.5
C-C: C[C](C)C + O=C(NCF)c1c[c]ccc1 | 415.5
C-H: CC(C)(C)c1cccc(C(=O)N[CH]F)c1 + [H] | 412.4
C-N: CC(C)(C)c1cccc([C]=O)c1 + [NH]CF | 397.8
C-C: [CH3] + C[C](C)c1cccc(C(=O)NCF)c1 | 318.4